# Reaction energies (calculated, gas phase, 298.15 K, from a machine-learned potential, ±4 kJ/mol)

reaction: reaction enthalpy (kJ/mol)
- O=S(=O)(NCF)c1cccc(C(F)(F)F)c1 + O[N+](=O)[O-] → O=[N+]([O-])c1ccc(C(F)(F)F)cc1S(=O)(=O)NCF + O: -97
- O=S(=O)(NCF)c1cccc(C(F)(F)F)c1 + ClCl → O=S(=O)(NCF)c1cc(C(F)(F)F)ccc1Cl + Cl: -110
- O=S(=O)(NCF)c1cccc(C(F)(F)F)c1 + C → Cc1cccc(S(=O)(=O)NCF)c1 + FC(F)F: 15
- O=S(=O)(NCF)c1cccc(C(F)(F)F)c1 + ClCl → O=S(=O)(NC(F)Cl)c1cccc(C(F)(F)F)c1 + Cl: -115
- O=S(=O)(NCF)c1cccc(C(F)(F)F)c1 + ClCl → O=S(=O)(NCF)c1cccc(C(F)(F)F)c1Cl + Cl: -97
- O=S(=O)(NCF)c1cccc(C(F)(F)F)c1 + O[N+](=O)[O-] → O=[N+]([O-])c1ccc(S(=O)(=O)NCF)cc1C(F)(F)F + O: -84
- O=S(=O)(NCF)c1cccc(C2CC2)c1 + O[N+](=O)[O-] → O=[N+]([O-])c1c(C2CC2)cccc1S(=O)(=O)NCF + O: -92
- O=S(=O)(NCF)c1cccc(C2CC2)c1 + ClCl → O=S(=O)(NCF)c1cccc(C2CC2)c1Cl + Cl: -112
- O=S(=O)(NCF)c1cccc(C2CC2)c1 + ClCl → O=S(=O)(NCF)c1cccc(C2CC2Cl)c1 + Cl: -117
- O=S(=O)(NCF)c1cccc(C2CC2)c1 + [H][H] → CCCc1cccc(S(=O)(=O)NCF)c1: -154
- O=S(=O)(NCF)c1cccc(C2CC2)c1 + ClCl → O=S(=O)(NCF)c1cccc(C2(Cl)CC2)c1 + Cl: -118
- O=S(=O)(NCF)c1cccc(C2CC2)c1 + ClCl → O=S(=O)(NCF)c1cc(C2CC2)ccc1Cl + Cl: -116
- O=S(=O)(NCF)c1cccc(C2CC2)c1 + [H][H] → CC(C)c1cccc(S(=O)(=O)NCF)c1: -157
- O=S(=O)(NCF)c1cccc(C2CC2)c1 + O[N+](=O)[O-] → O=[N+]([O-])c1ccc(C2CC2)cc1S(=O)(=O)NCF + O: -105
- O=S(=O)(NCF)c1cccc(CO)c1 → O=Cc1cccc(S(=O)(=O)NCF)c1 + [H][H]: 63
- O=S(=O)(NCF)c1cccc(CO)c1 + ClCl → O=S(=O)(NCF)c1ccc(Cl)c(CO)c1 + Cl: -122
- O=S(=O)(NCF)c1cccc(CO)c1 + ClCl → O=S(=O)(NC(F)Cl)c1cccc(CO)c1 + Cl: -116
- O=S(=O)(NCF)c1cccc(CO)c1 + ClCl → O=S(=O)(NCF)c1cccc(CO)c1Cl + Cl: -112
- O=S(=O)(NCF)c1cccc(CO)c1 + C → CO + Cc1cccc(S(=O)(=O)NCF)c1: 19
- O=S(=O)(NCF)c1cccc(CO)c1 + ClCl → O=S(=O)(NCF)c1cccc(C(O)Cl)c1 + Cl: -135
- O=S(=O)(NCF)c1cccc(CO)c1 + O[N+](=O)[O-] → O=[N+]([O-])c1cc(CO)cc(S(=O)(=O)NCF)c1 + O: -119
- O=S(=O)(NCF)c1cccc(CO)c1 + O[N+](=O)[O-] → O=[N+]([O-])c1c(CO)cccc1S(=O)(=O)NCF + O: -101
- O=S(=O)(NCF)c1cccc(Cl)c1 + O[N+](=O)[O-] → O=[N+]([O-])c1ccc(Cl)cc1S(=O)(=O)NCF + O: -101
- O=S(=O)(NCF)c1cccc(Cl)c1 + ClCl → O=S(=O)(NCF)c1cccc(Cl)c1Cl + Cl: -103
- O=S(=O)(NCF)c1cccc(Cl)c1 + O[N+](=O)[O-] → O=[N+]([O-])c1cc(Cl)cc(S(=O)(=O)NCF)c1 + O: -113
- O=S(=O)(NCF)c1cccc(Cl)c1 + ClCl → O=S(=O)(NC(F)Cl)c1cccc(Cl)c1 + Cl: -116
- O=S(=O)(NCF)c1cccc(Cl)c1 + ClCl → O=S(=O)(NCF)c1ccc(Cl)c(Cl)c1 + Cl: -112
- O=S(=O)(NCF)c1cccc(F)c1 + ClCl → O=S(=O)(NC(F)Cl)c1cccc(F)c1 + Cl: -116
- O=S(=O)(NCF)c1cccc(F)c1 + ClCl → O=S(=O)(NCF)c1cc(F)ccc1Cl + Cl: -109
- O=S(=O)(NCF)c1cccc(F)c1 + O[N+](=O)[O-] → O=[N+]([O-])c1ccc(S(=O)(=O)NCF)cc1F + O: -89
- O=S(=O)(NCF)c1cccc(F)c1 + ClCl → O=S(=O)(NCF)c1cccc(F)c1Cl + Cl: -102
- O=S(=O)(NCF)c1cccc(F)c1 + O[N+](=O)[O-] → O=[N+]([O-])c1c(F)cccc1S(=O)(=O)NCF + O: -85
- O=S(=O)(NCF)c1cccc(S)c1 + ClCl → O=S(=O)(NCF)c1cccc(S)c1Cl + Cl: -110
- O=S(=O)(NCF)c1cccc(S)c1 + ClCl → O=S(=O)(NC(F)Cl)c1cccc(S)c1 + Cl: -116
- O=S(=O)(NCF)c1cccc(S)c1 + ClCl → O=S(=O)(NCF)c1cc(S)cc(Cl)c1 + Cl: -117
- O=S(=O)(NCF)c1cccc(S)c1 + O[N+](=O)[O-] → O=[N+]([O-])c1ccc(S)cc1S(=O)(=O)NCF + O: -105
- O=S(=O)(NCF)c1cccc(S)c1 + O[N+](=O)[O-] → O=[N+]([O-])c1cc(S)cc(S(=O)(=O)NCF)c1 + O: -116
- O=S(=O)(NCF)c1ccccc1 + ClCl → O=S(=O)(NCF)c1ccc(Cl)cc1 + Cl: -121
- O=S(=O)(NCF)c1ccccc1 + O[N+](=O)[O-] → O=[N+]([O-])c1cccc(S(=O)(=O)NCF)c1 + O: -119
- O=S(=O)(NCF)c1ccccc1 + O[N+](=O)[O-] → O=[N+]([O-])c1ccccc1S(=O)(=O)NCF + O: -104
- O=S(=O)(NCF)c1ccccc1 + ClCl → O=S(=O)(NC(F)Cl)c1ccccc1 + Cl: -117
- O=S(=O)(NCF)c1ccccc1 + ClCl → O=S(=O)(NCF)c1cccc(Cl)c1 + Cl: -119
- O=S(=O)(NCO)c1cccc(-c2ccccc2)c1 + O[N+](=O)[O-] → O=[N+]([O-])c1ccccc1-c1cccc(S(=O)(=O)NCO)c1 + O: -108
- O=S(=O)(NCO)c1cccc(-c2ccccc2)c1 + ClCl → O=S(=O)(NC(O)Cl)c1cccc(-c2ccccc2)c1 + Cl: -120
- O=S(=O)(NCO)c1cccc(-c2ccccc2)c1 + ClCl → O=S(=O)(NCO)c1cc(-c2ccccc2)ccc1Cl + Cl: -108
- O=S(=O)(NCO)c1cccc(-c2ccccc2)c1 + ClCl → O=S(=O)(NCO)c1cccc(-c2ccccc2Cl)c1 + Cl: -116
- O=S(=O)(NCO)c1cccc(-c2ccccc2)c1 → O=CNS(=O)(=O)c1cccc(-c2ccccc2)c1 + [H][H]: 46
- O=S(=O)(NCO)c1cccc(-c2ccccc2)c1 + O[N+](=O)[O-] → O=[N+]([O-])c1cc(-c2ccccc2)cc(S(=O)(=O)NCO)c1 + O: -118